Computed conformers (isolated molecules, atoms numbered as in the SMILES, hydrogens last, from a machine-learned potential, ±0.4 kJ/mol):

**O=C(Nc1cccnc1)c1ccccc1**

{"conformer": "1", "shape": "O1-C2-N3-C4 0°; C2-N3-C4-C5 -12°; O1-C2-C10-C11 153°", "energy_above_the_lowest_kj_per_mol": 0.00}
{"conformer": "2", "shape": "O1-C2-N3-C4 0°; C2-N3-C4-C5 168°; O1-C2-C10-C11 -25°", "energy_above_the_lowest_kj_per_mol": 5.86}
{"conformer": "3", "shape": "O1-C2-N3-C4 -158°; C2-N3-C4-C5 33°; O1-C2-C10-C11 -140°", "energy_above_the_lowest_kj_per_mol": 15.69}
{"conformer": "4", "shape": "O1-C2-N3-C4 158°; C2-N3-C4-C5 147°; O1-C2-C10-C11 -35°", "energy_above_the_lowest_kj_per_mol": 17.17}

**O=C(Nc1cccnc1)c1ccccn1**

{"conformer": "1", "shape": "O1-C2-N3-C4 0°; C2-N3-C4-C5 0°; O1-C2-C10-C11 0°; hydrogen bond N3-H···N15 2.11 Å", "energy_above_the_lowest_kj_per_mol": 0.00}
{"conformer": "2", "shape": "O1-C2-N3-C4 0°; C2-N3-C4-C5 180°; O1-C2-C10-C11 1°; hydrogen bond N3-H···N15 2.11 Å", "energy_above_the_lowest_kj_per_mol": 5.15}

**O=C(Nc1cccnc1)c1cnnnc1**

{"conformer": "1", "shape": "O1-C2-N3-C4 0°; C2-N3-C4-C5 9°; O1-C2-C10-C11 -153°", "energy_above_the_lowest_kj_per_mol": 0.00}
{"conformer": "2", "shape": "O1-C2-N3-C4 0°; C2-N3-C4-C5 171°; O1-C2-C10-C11 -23°", "energy_above_the_lowest_kj_per_mol": 5.33}
{"conformer": "3", "shape": "O1-C2-N3-C4 163°; C2-N3-C4-C5 -42°; O1-C2-C10-C11 -34°", "energy_above_the_lowest_kj_per_mol": 13.07}
{"conformer": "4", "shape": "O1-C2-N3-C4 -161°; C2-N3-C4-C5 -138°; O1-C2-C10-C11 33°", "energy_above_the_lowest_kj_per_mol": 14.30}

**O=C(Nc1cccnc1)c1nnc2ccccc2n1**

{"conformer": "1", "shape": "O1-C2-N3-C4 0°; C2-N3-C4-C5 0°; O1-C2-C10-N11 -180°; hydrogen bond N3-H···N11 2.09 Å", "energy_above_the_lowest_kj_per_mol": 0.00}
{"conformer": "2", "shape": "O1-C2-N3-C4 0°; C2-N3-C4-C5 -180°; O1-C2-C10-N11 -180°; hydrogen bond N3-H···N11 2.09 Å", "energy_above_the_lowest_kj_per_mol": 5.18}
{"conformer": "3", "shape": "O1-C2-N3-C4 0°; C2-N3-C4-C5 1°; O1-C2-C10-N11 0°; hydrogen bond N3-H···N19 2.12 Å", "energy_above_the_lowest_kj_per_mol": 5.94}
{"conformer": "4", "shape": "O1-C2-N3-C4 0°; C2-N3-C4-C5 179°; O1-C2-C10-N11 0°; hydrogen bond N3-H···N19 2.12 Å", "energy_above_the_lowest_kj_per_mol": 12.22}

**O=C(Nc1cccnc1Br)N[C@H]1CCCN[C@H]2CC[C@@H]21**

{"conformer": "1", "shape": "O1-C2-N3-C4 3°; C2-N3-C4-C5 -10°; O1-C2-N11-C12 6°; C2-N11-C12-C13 75°", "energy_above_the_lowest_kj_per_mol": 0.00}
{"conformer": "2", "shape": "O1-C2-N3-C4 1°; C2-N3-C4-C5 4°; O1-C2-N11-C12 -11°; C2-N11-C12-C13 157°", "energy_above_the_lowest_kj_per_mol": 2.74}
{"conformer": "3", "shape": "O1-C2-N3-C4 2°; C2-N3-C4-C5 -8°; O1-C2-N11-C12 161°; C2-N11-C12-C13 170°", "energy_above_the_lowest_kj_per_mol": 3.35}
{"conformer": "4", "shape": "O1-C2-N3-C4 -1°; C2-N3-C4-C5 -13°; O1-C2-N11-C12 8°; C2-N11-C12-C13 -64°", "energy_above_the_lowest_kj_per_mol": 7.24}

**O=C(Nc1cccnc1Br)N[C@H]1CCCN[C@@H]2CC[C@H]21**

{"conformer": "1", "shape": "O1-C2-N3-C4 -1°; C2-N3-C4-C5 10°; O1-C2-N11-C12 -7°; C2-N11-C12-C13 159°", "energy_above_the_lowest_kj_per_mol": 0.00}
{"conformer": "2", "shape": "O1-C2-N3-C4 0°; C2-N3-C4-C5 -14°; O1-C2-N11-C12 9°; C2-N11-C12-C13 75°", "energy_above_the_lowest_kj_per_mol": 5.35}
{"conformer": "3", "shape": "O1-C2-N3-C4 -1°; C2-N3-C4-C5 3°; O1-C2-N11-C12 -175°; C2-N11-C12-C13 145°", "energy_above_the_lowest_kj_per_mol": 7.08}
{"conformer": "4", "shape": "O1-C2-N3-C4 -1°; C2-N3-C4-C5 12°; O1-C2-N11-C12 -9°; C2-N11-C12-C13 152°", "energy_above_the_lowest_kj_per_mol": 8.22}
{"conformer": "5", "shape": "O1-C2-N3-C4 0°; C2-N3-C4-C5 -1°; O1-C2-N11-C12 -8°; C2-N11-C12-C13 77°", "energy_above_the_lowest_kj_per_mol": 8.94}